Calculated positions (Å), a relaxed molecule. Atoms in no particular order

H1: at (-0.680, 1.611, 0.686)
H2: at (0.145, 0.186, 1.403)
H3: at (-1.574, 0.127, -1.123)
S4: at (-0.830, -1.940, -0.196)
F5: at (3.023, 1.383, 0.781)
C6: at (-0.087, 0.722, 0.484)
O7: at (0.299, -2.272, 0.702)
C8: at (0.628, 0.106, -1.407)
H9: at (-2.016, -0.989, 1.640)
F10: at (3.131, 1.548, -1.369)
H11: at (1.008, -0.214, -2.365)
F12: at (2.048, 3.019, -0.219)
C13: at (1.093, 0.903, -0.441)
H14: at (-3.105, -1.341, 0.253)
C15: at (-2.268, -1.696, 0.853)
C16: at (-0.645, -0.196, -0.652)
H17: at (-2.503, -2.665, 1.284)
C18: at (2.331, 1.711, -0.314)

SMILES: C[S@](=O)[C@@H]1C=C(C(F)(F)F)C1